Computed geometry (isolated molecules, Å, at the energy minimum)

57
C20H33FN2O
C 2.378 1.065 1.032
H 3.482 0.078 -3.472
C -2.169 -0.858 0.158
C 0.368 2.212 2.079
H 3.024 1.656 -1.737
C -2.644 -0.791 3.125
C -1.081 2.064 2.461
C 3.190 0.625 -1.422
C 1.472 -0.409 -2.955
H -0.716 -2.428 -0.116
H 3.089 -2.212 -1.489
H -2.102 -4.148 0.740
H 1.133 0.310 2.668
C -1.865 1.355 1.378
H -3.649 0.611 -0.254
O 0.980 2.685 -1.012
C -0.954 1.780 -2.001
H 0.922 2.680 2.894
H -2.850 0.159 3.618
H 2.552 2.120 0.831
H -2.164 -2.575 -1.096
C 3.553 -1.718 -2.342
C 0.564 -0.730 -1.760
H 0.831 -1.711 -1.359
H 3.209 0.694 1.634
H -2.610 -1.561 3.892
H 1.321 -1.158 -3.735
H -0.474 -0.796 -2.091
H -3.321 -3.105 1.005
H -2.916 1.322 1.664
H -1.711 1.066 -1.692
H 4.228 0.554 -1.087
C -3.284 -0.393 -0.416
H -3.860 -1.021 -1.085
C -1.797 -2.306 -0.100
C -1.327 -0.059 1.150
H 0.421 2.887 1.225
C 0.318 1.683 -1.186
H -1.328 2.798 -1.932
C 0.757 0.312 -0.650
H -1.085 -1.721 2.290
H -1.799 1.947 0.465
N -1.346 -0.757 2.461
H 4.622 -1.648 -2.140
H 2.438 -0.767 -0.020
H -1.187 1.552 3.416
C 0.177 -0.019 0.769
C 2.257 0.284 -0.274
F -1.638 3.338 2.628
H 0.530 -1.045 0.932
N -2.313 -3.183 0.960
C 2.964 -0.333 -2.602
H 1.173 0.549 -3.387
H 3.416 -2.363 -3.211
C 1.015 0.867 1.739
H -0.713 1.577 -3.046
H -3.482 -1.015 2.454

Structure: C=C(CN)[C@]1(NC)C[C@H](F)C[C@@H]2C[C@@H]3C[C@@H](C)CC[C@@]3(C(C)=O)[C@@H]21

23
C7H13ClN2
N -1.803 -1.106 -0.726
H 0.498 -3.125 0.442
H -1.797 1.733 1.444
N -1.859 1.840 0.440
C 0.505 -2.270 -0.226
H 1.560 2.591 1.512
C 1.551 1.599 1.080
C 1.589 -1.197 -0.059
H -0.749 -1.082 1.055
C 0.540 -0.118 -0.401
H -0.645 2.245 -1.186
H 2.467 -1.278 -0.693
H 0.499 0.007 -1.488
C 0.574 1.230 0.246
H -2.166 0.952 0.057
C -0.546 2.184 -0.100
C -0.555 -1.149 -0.017
H 1.892 -1.144 0.987
H -2.452 -1.794 -0.367
H 2.368 0.942 1.342
Cl 0.461 -2.921 -1.886
H -1.654 -1.320 -1.705
H -0.278 3.181 0.252

Structure: C=C(CN)[C@H]1C[C@H](Cl)[C@@H]1N

23
C7H13ClN2
H 2.873 1.002 0.514
C -1.323 -0.741 -1.698
C 1.211 -0.430 0.479
N 0.363 -1.188 1.371
H -2.385 -1.006 -1.647
N -0.416 -1.879 -1.568
H -0.672 -2.607 -2.219
C -2.043 0.921 -0.017
H -0.341 -0.592 1.792
H 0.915 -1.570 2.128
C 0.801 1.702 0.624
H -1.871 1.710 0.700
C 0.401 0.595 -0.380
Cl 2.383 0.773 2.785
C -1.042 0.300 -0.646
H 0.924 0.728 -1.328
H -1.150 -0.292 -2.680
H -0.471 -2.257 -0.629
H -3.072 0.662 -0.226
H 1.837 -1.119 -0.081
C 1.956 0.801 1.062
H 0.075 1.801 1.428
H 1.047 2.687 0.236

Structure: C=C(CN)[C@H]1C[C@@H](Cl)[C@H]1N

56
C19H33N2PSi
H -1.705 2.208 4.724
H 3.397 2.153 -0.308
C 2.743 1.646 -3.458
C 0.954 2.101 1.544
C -1.492 -1.738 1.259
C 0.883 1.318 3.913
H -0.481 2.293 -3.339
C -4.036 -1.636 -0.369
H -0.294 0.809 -4.271
H 1.620 -1.998 2.563
H -0.612 2.065 -0.015
H -0.746 -1.762 3.270
C 1.414 1.825 -0.778
H -3.419 -3.520 -2.626
H -0.300 -1.663 -2.590
C 0.833 -1.938 1.824
C 0.319 1.566 0.251
C 1.710 -0.937 -2.323
H 0.118 0.500 0.363
C 0.153 -1.878 -0.509
C -0.492 -1.807 2.220
H -1.869 0.656 4.280
C -1.263 1.869 2.762
H -4.123 -0.701 0.184
N 2.667 1.509 -0.042
H 2.071 -1.205 -3.322
Si 1.361 0.911 -2.429
C 2.394 1.600 1.408
P -2.508 -1.648 -1.382
H 0.347 1.073 4.820
H -4.879 -1.695 -1.057
H -2.693 -4.083 -1.103
H -1.499 2.882 2.424
H -1.640 1.203 1.983
H 2.179 -2.056 0.170
H 0.955 3.196 1.473
H 2.772 1.208 -4.457
N -2.022 1.608 3.973
H -4.093 -2.475 0.325
H 2.618 2.725 -3.572
H 3.713 1.468 -2.990
C 0.241 1.724 2.816
H 1.370 2.901 -1.017
H -2.518 -1.644 1.586
C -2.576 -3.401 -1.945
H 3.113 2.251 1.907
H 2.565 -1.079 -1.657
H 0.859 -2.917 -2.220
H -1.108 0.764 -2.710
C 1.143 -1.974 0.472
H 1.959 1.221 3.940
C 0.564 -1.895 -1.964
C -0.284 1.222 -3.260
C -1.194 -1.783 -0.109
H -1.665 -3.656 -2.484
H 2.475 0.606 1.853

Structure: C=C(CN)[C@H]1CN[C@@H]([Si](C)(C)CCc2ccccc2P(C)C)C1

53
C18H31NS3
H 1.864 -2.443 0.429
C -0.798 -2.273 2.457
C -2.730 1.695 2.087
S -1.829 -1.265 1.371
H -1.189 2.245 0.644
H -2.350 1.091 -0.004
C 1.926 -2.511 -0.658
C -0.633 -1.638 3.828
H -0.833 -0.470 -1.080
C -1.807 1.384 0.897
H 0.963 2.992 -1.240
S 0.727 0.163 0.541
H 0.598 -2.204 -2.335
H -1.979 0.439 -2.636
C 3.345 -1.749 -2.633
H -2.205 3.222 -3.493
H 0.087 1.592 2.756
N -2.555 2.381 -3.053
H -1.291 1.107 -4.085
H -2.809 2.632 -2.106
H -2.489 0.467 3.867
H 0.180 0.129 4.752
H 1.974 -3.576 -0.901
H -3.661 1.138 2.006
H -1.616 -1.526 4.290
H -0.185 -2.558 -0.814
H -0.055 -2.312 4.465
H 4.059 -2.432 -0.719
H 2.563 0.912 -1.229
H 2.265 1.855 -2.663
C 0.627 -1.982 -1.264
H -2.983 2.754 2.111
C 0.086 -0.295 3.750
C -1.534 1.350 -3.047
H -1.301 -3.237 2.519
C -0.236 1.627 -2.318
H 3.317 -0.863 -0.656
H -1.808 2.073 4.053
C 3.224 -1.849 -1.111
C 0.037 2.809 -1.764
C -0.591 0.736 2.850
H 1.102 -0.465 3.384
C 0.257 -0.496 -1.094
S 3.315 -0.063 -3.306
H 0.172 -2.421 1.978
H -0.673 3.623 -1.808
H 4.303 -2.136 -2.977
C -1.949 1.256 3.347
C -0.875 0.281 1.406
C 0.699 0.437 -2.257
H 0.529 -0.142 -3.173
C 2.176 0.853 -2.246
H 2.570 -2.341 -3.118

Structure: C=C(CN)[C@H]1CSCCCC[C@H]1S[C@]12CCC[C@H]1CCCS2

53
C18H31NS3
H 0.484 -1.981 4.412
H 2.330 3.540 -2.177
C 0.413 3.011 -1.738
H 1.487 -1.429 -1.699
C -2.350 -2.535 -2.405
C 0.401 -1.512 -1.730
C 2.093 -1.540 3.030
H 0.617 2.861 -0.675
H -1.256 -0.219 -3.646
C -1.340 0.923 1.888
C 0.771 -2.207 3.384
H -0.609 2.867 1.225
C 0.286 1.644 -2.373
H 0.377 -3.115 -0.291
C 2.071 -0.020 3.264
H 1.422 2.418 2.238
H 0.123 -1.392 -2.777
H 0.669 2.631 3.812
H -1.954 -2.688 -0.299
H -1.913 0.856 0.964
H 2.885 -1.994 3.627
C -0.785 0.768 -1.750
H -3.238 -3.145 -2.561
H 2.768 0.460 2.574
C -0.239 -0.392 -0.900
N 1.401 3.931 -2.267
H 1.245 4.093 -3.254
H -1.443 2.911 2.765
S 0.900 0.172 0.403
C -0.758 2.324 2.156
H -1.095 -0.803 -0.364
H -1.358 1.403 -1.067
H -2.306 1.113 -3.232
S -0.591 -1.729 2.269
H -1.783 -2.564 -3.337
C -0.032 -2.902 -1.281
H 0.945 0.293 -3.869
C 0.679 0.576 3.088
H -1.743 -4.176 -1.176
H 0.400 -3.632 -1.970
H 0.082 0.330 3.973
S -3.062 -0.866 -2.223
H -0.567 3.494 -1.790
C -0.124 -0.007 1.918
H 2.314 -1.746 1.983
C 1.045 1.262 -3.403
C -1.770 0.261 -2.814
H 0.845 -3.288 3.287
H 1.802 1.919 -3.808
H 2.419 0.210 4.273
C 0.596 2.090 2.869
H -2.001 0.622 2.702
C -1.551 -3.102 -1.225

Structure: C=C(CN)[C@H]1CSCCCC[C@H]1S[C@]12CCC[C@@H]1CCCS2